## Effects of one substituent (calculated, gas phase, 298.15 K, ±0.02 eV)

### Bond dissociation enthalpy

substituent: molecule, product, bond dissociation enthalpy (eV)
- dimethylamino: CN(C)CNC(=O)CC(=O)OO, CN(C)CN[C]=O + [CH2]C(=O)OO, 3.572
- amino: NCNC(=O)CC(=O)OO, NCN[C]=O + [CH2]C(=O)OO, 3.626
- H: CNC(=O)CC(=O)OO, CN[C]=O + [CH2]C(=O)OO, 3.627
- phenyl: O=C(CC(=O)OO)NCc1ccccc1, O=[C]NCc1ccccc1 + [CH2]C(=O)OO, 3.639
- hydroxymethyl: O=C(CC(=O)OO)NCCO, O=[C]NCCO + [CH2]C(=O)OO, 3.653

substituent: molecule, product, bond dissociation enthalpy (eV)
- hydroxymethyl: O=C(COP(=O)(O)O)NCCO, O=[C]NCCO + [CH2]OP(=O)(O)O, 3.949
- H: CNC(=O)COP(=O)(O)O, CN[C]=O + [CH2]OP(=O)(O)O, 3.955
- acetoxy: CC(=O)OCNC(=O)COP(=O)(O)O, CC(=O)OCN[C]=O + [CH2]OP(=O)(O)O, 3.957
- mercapto: O=C(COP(=O)(O)O)NCS, O=[C]NCS + [CH2]OP(=O)(O)O, 3.959
- carboxy: O=C(O)CNC(=O)COP(=O)(O)O, O=[C]NCC(=O)O + [CH2]OP(=O)(O)O, 4.069

### Deprotonation enthalpy

substituent: molecule, product, deprotonation enthalpy (eV)
- formyl: CC(=O)Oc1c[nH]c(C=O)n1, CC(=O)Oc1c[n-]c(C=O)n1, 14.360
- methoxycarbonyl: COC(=O)c1nc(OC(C)=O)c[nH]1, COC(=O)c1nc(OC(C)=O)c[n-]1, 14.504
- methylthio: CSc1nc(OC(C)=O)c[nH]1, CSc1nc(OC(C)=O)c[n-]1, 14.612
- acetamido: CC(=O)Nc1nc(OC(C)=O)c[nH]1, CC(=O)Nc1nc(OC(C)=O)c[n-]1, 14.696
- aminomethyl: CC(=O)Oc1c[nH]c(CN)n1, CC(=O)Oc1c[n-]c(CN)n1, 14.733